A relaxed molecule, computed positions (Å). Atoms in the order of the SMILES, hydrogens last

21
C7H9NO4
O -0.381 -2.008 -2.184
C -1.266 -1.702 -1.432
O -2.538 -1.511 -1.829
C -1.107 -1.453 0.049
C -1.250 0.009 0.344
C -0.256 0.793 0.758
C 1.168 0.478 0.981
C 2.191 1.146 0.103
C 1.938 -0.323 -0.038
N -0.630 2.190 1.094
O -1.667 2.650 0.642
O 0.140 2.791 1.830
H -2.555 -1.646 -2.786
H -1.899 -1.993 0.570
H -0.141 -1.835 0.356
H -2.226 0.454 0.212
H 1.454 0.361 2.016
H 1.819 1.788 -0.682
H 3.101 1.479 0.574
H 2.681 -1.007 0.343
H 1.422 -0.661 -0.924

SMILES: O=C(O)C/C=C(\C1CC1)[N+](=O)[O-]